Tautomeric equilibria (computed, isolated molecules, 298.15 K, machine-learned potential, ±0.02 eV):

tautomer A                   tautomer B                   ΔH (A to B) (eV)  ΔG (A to B) (eV)
CC(C)COC(=O)C(O)=C(O)O       CC(C)COC(=O)C(O)C(=O)O       -0.499            -0.487
CC(C)COC(O)=C(O)C(=O)O       CC(C)COC(=O)C(O)C(=O)O       -0.615            -0.587
CC(C)COC(=O)C(=O)C(O)O       CC(C)COC(=O)C(O)C(=O)O       -0.872            -0.825
CC(C)COC(O)C(=O)C(=O)O       CC(C)COC(=O)C(O)C(=O)O       -0.835            -0.826
OC(O)=CNCC(F)(F)F            O=C(O)CNCC(F)(F)F            -0.955            -0.961
CC(O)=CN(C)C(O)=CCN          CC(=O)CN(C)C(=O)CCN          -1.184            -1.220
CC(O)=CN(C)C(=O)CCN          CC(=O)CN(C)C(=O)CCN          -0.353            -0.395
C=C(O)CN(C)C(=O)CCN          CC(=O)CN(C)C(=O)CCN          -0.435            -0.471
CC(=O)CN(C)C(O)=CCN          CC(=O)CN(C)C(=O)CCN          -0.866            -0.904
NCCC(Cc1ccccc1)=NO           NCCC(Cc1ccccc1)N=O           0.765             0.754
C=C(O)Oc1ccc2nc(Br)[nH]c2c1  CC(=O)Oc1ccc2nc(Br)[nH]c2c1  -1.055            -1.078
CC(=O)Oc1ccc2[nH]c(Br)nc2c1  CC(=O)Oc1ccc2nc(Br)[nH]c2c1  -0.006            -0.008
C=C(O)Oc1ccc2[nH]c(Br)nc2c1  CC(=O)Oc1ccc2nc(Br)[nH]c2c1  -1.060            -1.082
C=C(O)OC(O)C(O)CN=C(C)O      CC(=O)NCC(O)C(O)OC(C)=O      -1.909            -1.932
CC(=O)OC(O)C(O)CN=C(C)O      CC(=O)NCC(O)C(O)OC(C)=O      -0.588            -0.619
C=C(O)NCC(O)C(O)OC(C)=O      CC(=O)NCC(O)C(O)OC(C)=O      -1.258            -1.271
C=C(O)OC(O)C(O)CNC(C)=O      CC(=O)NCC(O)C(O)OC(C)=O      -1.224            -1.266